Computed bond strengths (isolated molecules, 298.15 K, machine-learned potential, ±2 kJ/mol)

CC(C)C1CCCC1C(F)(F)F

bond: radicals formed, bond dissociation enthalpy (kJ/mol)
- C-C: [CH3] (methyl radical) + C[CH]C1CCCC1C(F)(F)F, 368
- C-C: C[CH]C (isopropyl radical) + FC(F)(F)C1[CH]CCC1, 355
- C-C: CC(C)C1[CH]CCC1 + F[C](F)F, 413
- C-F: CC(C)C1CCCC1[C](F)F + [F] (fluorine atom), 533
- C-H: [CH2]C(C)C1CCCC1C(F)(F)F + [H] (hydrogen atom), 426
- C-H: C[C](C)C1CCCC1C(F)(F)F + [H] (hydrogen atom), 407
- C-H: CC(C)[C]1CCCC1C(F)(F)F + [H] (hydrogen atom), 407
- C-H: CC(C)C1[CH]CCC1C(F)(F)F + [H] (hydrogen atom), 409
- C-H: CC(C)C1C[CH]CC1C(F)(F)F + [H] (hydrogen atom), 410
- C-H: CC(C)C1CC[CH]C1C(F)(F)F + [H] (hydrogen atom), 412
- C-H: CC(C)C1CCC[C]1C(F)(F)F + [H] (hydrogen atom), 411

CC(C)C1CCCC1CN

- C-C: [CH3] (methyl radical) + C[CH]C1CCCC1CN, 369
- C-C: C[CH]C (isopropyl radical) + NCC1[CH]CCC1, 354
- C-C: CC(C)C1[CH]CCC1 + [CH2]N, 331
- C-N: [CH2]C1CCCC1C(C)C + [NH2] (amino radical), 360
- C-H: [CH2]C(C)C1CCCC1CN + [H] (hydrogen atom), 426
- C-H: C[C](C)C1CCCC1CN + [H] (hydrogen atom), 406
- C-H: CC(C)[C]1CCCC1CN + [H] (hydrogen atom), 403
- C-H: CC(C)C1[CH]CCC1CN + [H] (hydrogen atom), 409
- C-H: CC(C)C1C[CH]CC1CN + [H] (hydrogen atom), 408
- C-H: CC(C)C1CC[CH]C1CN + [H] (hydrogen atom), 408
- C-H: CC(C)C1CCC[C]1CN + [H] (hydrogen atom), 406
- C-H: CC(C)C1CCCC1[CH]N + [H] (hydrogen atom), 389
- N-H: CC(C)C1CCCC1C[NH] + [H] (hydrogen atom), 416

CC(C)C1CCCC1CO

- C-C: [CH3] (methyl radical) + C[CH]C1CCCC1CO, 369
- C-C: C[CH]C (isopropyl radical) + OCC1[CH]CCC1, 354
- C-C: CC(C)C1[CH]CCC1 + [CH2]O, 350
- C-O: [CH2]C1CCCC1C(C)C + [OH] (hydroxyl radical), 397
- C-H: [CH2]C(C)C1CCCC1CO + [H] (hydrogen atom), 426
- C-H: C[C](C)C1CCCC1CO + [H] (hydrogen atom), 408
- C-H: CC(C)[C]1CCCC1CO + [H] (hydrogen atom), 402
- C-H: CC(C)C1[CH]CCC1CO + [H] (hydrogen atom), 409
- C-H: CC(C)C1C[CH]CC1CO + [H] (hydrogen atom), 410
- C-H: CC(C)C1CC[CH]C1CO + [H] (hydrogen atom), 410
- C-H: CC(C)C1CCC[C]1CO + [H] (hydrogen atom), 407
- C-H: CC(C)C1CCCC1[CH]O + [H] (hydrogen atom), 398
- O-H: CC(C)C1CCCC1C[O] + [H] (hydrogen atom), 438

CC(C)C1CCCC1Cc1ccccc1

- C-C: [CH3] (methyl radical) + C[CH]C1CCCC1Cc1ccccc1, 368
- C-C: C[CH]C (isopropyl radical) + [CH]1CCCC1Cc1ccccc1, 355
- C-C: CC(C)C1[CH]CCC1 + [CH2]c1ccccc1 (benzyl radical), 312
- C-C: [CH2]C1CCCC1C(C)C + [c]1ccccc1 (phenyl radical), 433
- C-H: [CH2]C(C)C1CCCC1Cc1ccccc1 + [H] (hydrogen atom), 424
- C-H: C[C](C)C1CCCC1Cc1ccccc1 + [H] (hydrogen atom), 403
- C-H: CC(C)[C]1CCCC1Cc1ccccc1 + [H] (hydrogen atom), 397
- C-H: CC(C)C1[CH]CCC1Cc1ccccc1 + [H] (hydrogen atom), 405
- C-H: CC(C)C1C[CH]CC1Cc1ccccc1 + [H] (hydrogen atom), 406
- C-H: CC(C)C1CC[CH]C1Cc1ccccc1 + [H] (hydrogen atom), 409
- C-H: CC(C)C1CCC[C]1Cc1ccccc1 + [H] (hydrogen atom), 399
- C-H: CC(C)C1CCCC1[CH]c1ccccc1 + [H] (hydrogen atom), 371
- C-H: CC(C)C1CCCC1Cc1[c]cccc1 + [H] (hydrogen atom), 470
- C-H: CC(C)C1CCCC1Cc1c[c]ccc1 + [H] (hydrogen atom), 470
- C-H: CC(C)C1CCCC1Cc1cc[c]cc1 + [H] (hydrogen atom), 472